Torsional profiles (calculated, isolated molecules, the rest relaxed at each angle, atoms numbered as in the SMILES, hydrogens last, from a machine-learned potential, ±0.004 eV)

[C-]#[N+]CCc1ccccc1

{"c3_c4_c5_c6_angle_degrees": -120, "energy_ev": 0.027}
{"c3_c4_c5_c6_angle_degrees": -60, "energy_ev": 0.026}
{"c3_c4_c5_c6_angle_degrees": 0, "energy_ev": 0.073}
{"c3_c4_c5_c6_angle_degrees": 60, "energy_ev": 0.026}
{"c3_c4_c5_c6_angle_degrees": 120, "energy_ev": 0.027}
{"c3_c4_c5_c6_angle_degrees": 180, "energy_ev": 0.073}

Cl/C=C/[C@@H]1CO1

{"c2_c3_c4_c5_angle_degrees": -120, "energy_ev": 0.062}
{"c2_c3_c4_c5_angle_degrees": -60, "energy_ev": 0.103}
{"c2_c3_c4_c5_angle_degrees": 0, "energy_ev": 0.127}
{"c2_c3_c4_c5_angle_degrees": 60, "energy_ev": 0.018}
{"c2_c3_c4_c5_angle_degrees": 120, "energy_ev": 0.126}
{"c2_c3_c4_c5_angle_degrees": 180, "energy_ev": 0.038}

CN(C)[C@@H]1C=CC1

{"c1_n2_c4_c5_angle_degrees": -120, "energy_ev": 0.150}
{"c1_n2_c4_c5_angle_degrees": -60, "energy_ev": 0.087}
{"c1_n2_c4_c5_angle_degrees": 0, "energy_ev": 0.263}
{"c1_n2_c4_c5_angle_degrees": 60, "energy_ev": 0.014}
{"c1_n2_c4_c5_angle_degrees": 120, "energy_ev": 0.262}
{"c1_n2_c4_c5_angle_degrees": 180, "energy_ev": 0.001}

[C-]#[N+]CNC(C)=O

{"c3_n4_c5_c6_angle_degrees": -120, "energy_ev": 0.350}
{"c3_n4_c5_c6_angle_degrees": -60, "energy_ev": 0.300}
{"c3_n4_c5_c6_angle_degrees": 0, "energy_ev": 0.070}
{"c3_n4_c5_c6_angle_degrees": 60, "energy_ev": 0.300}
{"c3_n4_c5_c6_angle_degrees": 120, "energy_ev": 0.350}
{"c3_n4_c5_c6_angle_degrees": 180, "energy_ev": 0.026}

N#CCC=O

{"c2_c3_c4_o5_angle_degrees": -120, "energy_ev": 0.016}
{"c2_c3_c4_o5_angle_degrees": -60, "energy_ev": 0.101}
{"c2_c3_c4_o5_angle_degrees": 0, "energy_ev": 0.027}
{"c2_c3_c4_o5_angle_degrees": 60, "energy_ev": 0.101}
{"c2_c3_c4_o5_angle_degrees": 120, "energy_ev": 0.016}
{"c2_c3_c4_o5_angle_degrees": 180, "energy_ev": 0.007}

C#CC[C@@H]1COCO1

{"c2_c3_c4_c5_angle_degrees": -120, "energy_ev": 0.140}
{"c2_c3_c4_c5_angle_degrees": -60, "energy_ev": 0.004}
{"c2_c3_c4_c5_angle_degrees": 0, "energy_ev": 0.169}
{"c2_c3_c4_c5_angle_degrees": 60, "energy_ev": 0.000}
{"c2_c3_c4_c5_angle_degrees": 120, "energy_ev": 0.271}
{"c2_c3_c4_c5_angle_degrees": 180, "energy_ev": 0.039}